A distorted molecule, computed positions (Å), displacements from the relaxed shape (Å), forces (kcal/mol/Å, ±0.2) and work on the way back, half of force times distance (kcal/mol). Atoms in the order of the SMILES, hydrogens last

**C#CC[SiH2]C(=O)OC**

atom x y z dx dy dz Fx Fy Fz work
C1 -0.468 4.145 -0.758 -0.016 -0.022 0.020 -17.6 58.1 7.0 0.4
C2 0.004 3.083 -0.897 0.094 0.057 0.025 31.7 -127.7 -18.4 2.4
C3 0.326 1.614 -1.050 0.017 -0.015 -0.024 -33.9 65.3 45.6 1.3
Si4 -0.414 0.651 0.318 -0.010 0.012 -0.075 9.9 -3.2 43.1 1.7
C5 0.199 -1.144 0.170 0.014 0.016 0.044 41.5 -22.6 -80.2 1.7
O6 0.898 -1.515 -0.816 0.019 -0.009 -0.013 -35.1 23.0 52.5 0.8
O7 -0.200 -1.990 1.088 0.048 0.019 0.012 -21.9 -15.2 30.9 0.5
C8 0.124 -3.376 0.945 -0.051 -0.005 0.041 61.6 20.8 -112.4 3.9
H9 -0.696 5.145 -0.707 0.062 -0.032 -0.034 -12.3 32.8 4.0 1.0
H10 0.011 1.225 -1.940 0.046 0.028 0.028 -23.3 -16.8 -58.1 1.6
H11 1.334 1.444 -1.008 -0.062 -0.090 0.005 62.9 -6.2 3.3 1.7
H12 -1.870 0.676 0.383 0.006 0.010 0.004 -6.0 -0.2 -2.7 0.0
H13 0.150 1.097 1.659 0.047 -0.023 -0.029 -8.1 -1.4 -15.5 -0.1
H14 -0.212 -3.956 1.699 0.040 -0.041 -0.039 -37.4 -28.0 57.7 1.3
H15 -0.166 -3.779 -0.093 0.025 -0.017 -0.052 -2.8 17.0 37.3 1.1
H16 1.223 -3.483 0.895 -0.037 -0.051 -0.023 -9.1 4.6 5.8 0.0

Sum of the work: 19.3 kcal/mol. Energy above the relaxed shape: 19.4 kcal/mol